Computed enthalpies of isomers (gas phase, 298.15 K):

**C17H18 (±1.1 kJ/mol)**

{"isomer": "Cc1ccc([C@H]2C[C@@H]2Cc2ccccc2)cc1", "delta_h_relative_to_the_lowest_isomer_listed_kj_per_mol": 1}
{"isomer": "Cc1ccc([C@H]2C[C@H]2Cc2ccccc2)cc1", "delta_h_relative_to_the_lowest_isomer_listed_kj_per_mol": 0}

**C15H20F3N3O2 (±1.4 kJ/mol)**

{"isomer": "C[C@H](/N=C(/O)c1cnccn1)O[C@@H]1CC[C@H](F)C[C@@H](C(F)F)C1", "delta_h_relative_to_the_lowest_isomer_listed_kj_per_mol": 7}
{"isomer": "C[C@H](/N=C(/O)c1cnccn1)O[C@H]1CC[C@@H](F)C[C@@H](C(F)F)C1", "delta_h_relative_to_the_lowest_isomer_listed_kj_per_mol": 5}
{"isomer": "C[C@H](/N=C(/O)c1cnccn1)O[C@H]1CC[C@H](F)C[C@@H](C(F)F)C1", "delta_h_relative_to_the_lowest_isomer_listed_kj_per_mol": 3}
{"isomer": "C[C@H](/N=C(/O)c1cnccn1)O[C@@H]1CC[C@@H](F)C[C@@H](C(F)F)C1", "delta_h_relative_to_the_lowest_isomer_listed_kj_per_mol": 0}

**C12H22O4S (±1.1 kJ/mol)**

{"isomer": "CC(=O)O[C@H]1CC[C@@H](S(C)(=O)=O)C[C@@H]1C(C)C", "delta_h_relative_to_the_lowest_isomer_listed_kj_per_mol": 9}
{"isomer": "CC(=O)O[C@H]1CC[C@H](S(C)(=O)=O)C[C@H]1C(C)C", "delta_h_relative_to_the_lowest_isomer_listed_kj_per_mol": 4}
{"isomer": "CC(=O)O[C@H]1CC[C@H](S(C)(=O)=O)C[C@@H]1C(C)C", "delta_h_relative_to_the_lowest_isomer_listed_kj_per_mol": 1}
{"isomer": "CC(=O)O[C@H]1CC[C@@H](S(C)(=O)=O)C[C@H]1C(C)C", "delta_h_relative_to_the_lowest_isomer_listed_kj_per_mol": 0}

**C11H15NO3Si (±3 kJ/mol)**

{"isomer": "O=[N+]([O-])c1ccc(CO[SiH2]C2CCC2)cc1", "delta_h_relative_to_the_lowest_isomer_listed_kj_per_mol": 483}
{"isomer": "C[Si](C)(C)CC(=O)c1ccc([N+](=O)[O-])cc1", "delta_h_relative_to_the_lowest_isomer_listed_kj_per_mol": 365}
{"isomer": "C[Si](C)(C)O/C=C\\c1ccc([N+](=O)[O-])cc1", "delta_h_relative_to_the_lowest_isomer_listed_kj_per_mol": 316}
{"isomer": "C[Si](C)(C)c1cc(C(N)=O)ccc1C(=O)O", "delta_h_relative_to_the_lowest_isomer_listed_kj_per_mol": 0}

**C11H21NOS2 (±3 kJ/mol)**

{"isomer": "ON[C@H]1CCSCC[C@@H]2CCCCS[C@@H]21", "delta_h_relative_to_the_lowest_isomer_listed_kj_per_mol": 120}
{"isomer": "CN[C@]1(C)SC[C@H](OC)[C@H]1C/C=C\\SC", "delta_h_relative_to_the_lowest_isomer_listed_kj_per_mol": 76}
{"isomer": "CO[C@H]1CCN[C@H]2S[C@@H](C)SC[C@]2(C)C1", "delta_h_relative_to_the_lowest_isomer_listed_kj_per_mol": 20}
{"isomer": "CO[C@H]1SCC[C@@H]1S[C@@H]1CCCCCN1", "delta_h_relative_to_the_lowest_isomer_listed_kj_per_mol": 16}
{"isomer": "CS[C@H]1N[C@H]2CCCC[C@H](O)[C@@H]2CCS1", "delta_h_relative_to_the_lowest_isomer_listed_kj_per_mol": 0}

**C4H8N2O3S (±1.9 kJ/mol)**

{"isomer": "CONC(=S)NOC(C)=O", "delta_h_relative_to_the_lowest_isomer_listed_kj_per_mol": 415}
{"isomer": "CONC(=S)NC(=O)OC", "delta_h_relative_to_the_lowest_isomer_listed_kj_per_mol": 249}
{"isomer": "COC(=O)NC(=O)NSC", "delta_h_relative_to_the_lowest_isomer_listed_kj_per_mol": 37}
{"isomer": "O=C(O)NC(=S)NCCO", "delta_h_relative_to_the_lowest_isomer_listed_kj_per_mol": 20}
{"isomer": "CS[C@H](NC(N)=O)C(=O)O", "delta_h_relative_to_the_lowest_isomer_listed_kj_per_mol": 0}